# Enthalpies of isomers of C7H15N (calculated, gas phase, 298.15 K, machine-learned potential, ±0.18 kcal/mol)

{"isomer": "CCC/C=N\\CCC", "enthalpy_above_the_lowest_of_these_kcal_per_mol": 3.4}
{"isomer": "CCC/C=N/CCC", "enthalpy_above_the_lowest_of_these_kcal_per_mol": 0.0}